## Electron affinities of radicals (computed, isolated molecules, 298.15 K, machine-learned potential, ±0.03 eV)

radical: anion | electron affinity (eV)
NCC1(C(=O)S(=O)(=O)[C]2CNCC(O)C2)COC1: NCC1(C(=O)S(=O)(=O)[C-]2CNCC(O)C2)COC1 | 2.589
NCC1(C(=O)S(=O)(=O)C2C[N]CC(O)C2)COC1: NCC1(C(=O)S(=O)(=O)C2C[N-]CC(O)C2)COC1 | 1.971
NCC1(C(=O)S(=O)(=O)C2CNCC([O])C2)COC1: NCC1(C(=O)S(=O)(=O)C2CNCC([O-])C2)COC1 | 3.015
[NH]c1ccc(CC(=O)c2ccccc2)cc1: [NH-]c1ccc(CC(=O)c2ccccc2)cc1 | 1.856
Nc1ccc([CH]C(=O)c2ccccc2)cc1: Nc1ccc([CH-]C(=O)c2ccccc2)cc1 | 2.022